## Computed tautomeric equilibria (gas phase, 298.15 K, ±2 kJ/mol)

| tautomer A | tautomer B | ΔH (A to B) (kJ/mol) | ΔG (A to B) (kJ/mol) |
| --- | --- | --- | --- |
| COCN=C1CC=CC(=S)C1 | COCNc1cccc(S)c1 | -115 | -117 |
| COCNC1=CC=CC(=S)C1 | COCNc1cccc(S)c1 | -86 | -86 |
| COCN=C1C=CC=C(S)C1 | COCNc1cccc(S)c1 | -103 | -104 |
| COCNC1=CC(=S)C=CC1 | COCNc1cccc(S)c1 | -72 | -75 |
| CCC=CC=[N+]([O-])O | CCC=CC[N+](=O)[O-] | -27 | -27 |
| C=C(O)OC(C#N)CC(C)(C)C | CC(=O)OC(C#N)CC(C)(C)C | -110 | -112 |
| OC1CC(=S)C(O)O1 | O=C1OC(O)CC1S | -97 | -99 |
| OC1C=C(S)C(O)O1 | O=C1OC(O)CC1S | -94 | -92 |
| OC1=C(S)CC(O)O1 | O=C1OC(O)CC1S | -81 | -82 |
| CN(C)C1=C(CO)C=CC(=S)C1 | CN(C)c1cc(S)ccc1CO | -102 | -103 |
| C=C(O)OCOc1cccc(OC(C)=O)c1 | CC(=O)OCOc1cccc(OC(C)=O)c1 | -106 | -109 |
| C=C(O)OCOc1cccc(OC(=C)O)c1 | CC(=O)OCOc1cccc(OC(C)=O)c1 | -216 | -222 |
| C=C(O)Oc1cccc(OCOC(C)=O)c1 | CC(=O)OCOc1cccc(OC(C)=O)c1 | -108 | -110 |
| COC(O)=C1CCCC(C=O)C1 | COC(=O)C1CCCC(C=O)C1 | -101 | -104 |
| COC(=O)C1CCCC(=CO)C1 | COC(=O)C1CCCC(C=O)C1 | -32 | -32 |
| COC(O)=C1CCCC(=CO)C1 | COC(=O)C1CCCC(C=O)C1 | -148 | -147 |
| NCC(Cc1cccs1)N=O | NCC(Cc1cccs1)=NO | -71 | -70 |
| N=C(O)c1ncccn1 | NC(=O)c1ncccn1 | -44 | -47 |
| OC(O)=CC1CCC(O)=N1 | O=C(O)CC1CCC(=O)N1 | -137 | -137 |
| O=C(O)CC1CCC(O)=N1 | O=C(O)CC1CCC(=O)N1 | -49 | -51 |
| O=C1CCC(C=C(O)O)N1 | O=C(O)CC1CCC(=O)N1 | -102 | -103 |
| OC(O)=CC1CC=C(O)N1 | O=C(O)CC1CCC(=O)N1 | -200 | -202 |
| [O-][N+](O)=C1CCN(C2CC2)CC1 | O=[N+]([O-])C1CCN(C2CC2)CC1 | -50 | -50 |
| NCN1CC(=CO)CC1=O | NCN1CC(C=O)CC1=O | -33 | -32 |
| NCN1CC(C=O)C=C1O | NCN1CC(C=O)CC1=O | -98 | -102 |
| NCN1CC(=CO)C=C1O | NCN1CC(C=O)CC1=O | -118 | -122 |